Conformers of C#CCCC(=O)NCC#CC (calculated, isolated molecules, atoms numbered as in the SMILES, hydrogens last, ±0.1 kcal/mol):

conformer	shape	ΔE (kcal/mol)
1	C2-C3-C4-C5 -67°; C3-C4-C5-O6 -58°; C4-C5-N7-C8 -176°; C5-N7-C8-C9 -179°	0.00
2	C2-C3-C4-C5 68°; C3-C4-C5-O6 56°; C4-C5-N7-C8 176°; C5-N7-C8-C9 180°	0.00
3	C2-C3-C4-C5 -66°; C3-C4-C5-O6 -66°; C4-C5-N7-C8 -173°; C5-N7-C8-C9 176°	0.02
4	C2-C3-C4-C5 -178°; C3-C4-C5-O6 28°; C4-C5-N7-C8 -177°; C5-N7-C8-C9 -179°	0.09
5	C2-C3-C4-C5 179°; C3-C4-C5-O6 -1°; C4-C5-N7-C8 180°; C5-N7-C8-C9 172°	0.16